## Reaction thermochemistry (calculated, gas phase, 298.15 K, ±0.02 eV)

{"reaction": "CC(C)(C)CS + chlorine, ClCl = CC(C)(CS)CCl + hydrogen chloride, Cl", "reaction_enthalpy_ev": -1.289}